**Computed bonds broken and formed (isolated molecules, 298.15 K, bond dissociation enthalpies in kJ/mol, ±1.9 kJ/mol)**

Clc1cscc1Br + Cl → ClCl + Brc1ccsc1; broken Cl-C in Clc1cscc1Br 411.0, Cl-H in Cl 431.1; formed Cl-Cl in ClCl 242.0, C-H in Brc1ccsc1 489.5; ΔH 842.1 - 731.5 = 110.6 kJ/mol